Geometry (computed, isolated molecules, Å, at the energy minimum)

34
C12H15ClN3O2P
H 2.733 1.151 0.293
C 0.104 1.707 -0.470
H -1.791 -4.239 1.434
N -2.193 2.649 -0.148
C 0.663 0.591 0.399
C -0.821 -2.449 2.140
H -1.483 -3.039 0.174
P -0.602 0.896 -2.028
N -1.987 3.495 1.849
C -0.889 2.334 -3.120
H -1.719 2.922 -2.736
C 1.534 -1.564 1.935
Cl 1.338 2.973 -0.822
H -1.772 -1.969 2.381
C -0.249 -0.342 0.898
H -0.453 -2.939 3.041
C 0.968 0.274 -2.736
H 0.740 -0.119 -3.727
H 1.358 -0.541 -2.130
H 1.873 -2.395 2.539
O -0.755 2.899 1.479
H -0.004 2.960 -3.226
H -1.169 1.942 -4.099
C -0.985 2.423 0.263
C 2.018 0.435 0.669
H 0.752 -3.630 0.415
H 3.500 -0.757 1.651
H -1.305 -0.229 0.676
N -2.779 3.331 0.898
C 2.447 -0.643 1.437
O 0.100 -4.246 0.759
C 0.170 -1.422 1.671
C -1.069 -3.510 1.071
H 1.723 1.054 -2.830
SMILES: CP(C)[C@](Cl)(c1cccc(CCO)c1)c1nnno1

21
C6H9F2N2OP
C -1.370 -1.583 -0.539
C 1.455 -0.355 0.607
H -2.419 -1.734 -0.793
N 1.134 1.742 1.989
C 0.856 0.419 1.726
C -1.092 0.221 -2.686
H -1.250 -1.804 0.520
O -0.341 0.915 3.409
H 0.258 2.877 3.565
H 1.254 -1.412 0.762
C 0.375 1.964 3.009
F 1.420 1.248 -1.120
H -0.674 1.157 -3.053
H -0.761 -2.263 -1.135
H -2.149 0.196 -2.950
F 1.416 -0.864 -1.654
P -0.962 0.177 -0.859
C 0.905 0.037 -0.755
N -0.007 -0.126 2.539
H 2.532 -0.197 0.576
H -0.580 -0.615 -3.158
SMILES: CP(C)C(F)(F)Cc1ncon1

20
C7H8F3PS
C 0.759 1.920 0.488
H -1.893 -0.256 0.870
H -0.062 -1.598 -3.208
H -1.760 -1.948 -2.888
F 1.086 -1.658 -0.117
C -1.861 -0.983 0.060
H 0.454 2.462 -0.393
S 1.441 0.045 2.104
H -1.435 -1.916 0.425
C -0.790 -1.782 -2.421
H 1.616 1.855 3.750
H -2.882 -1.162 -0.274
C 0.791 -0.401 -0.577
P -0.911 -0.299 -1.352
H -0.503 -2.670 -1.861
F 0.886 3.824 1.947
C 0.964 0.568 0.543
C 1.011 2.511 1.747
C 1.381 1.637 2.723
F 1.707 -0.148 -1.565
SMILES: CP(C)C(F)(F)c1cc(F)cs1

19
C5H8F2N3P
H -1.580 -2.123 -1.435
C 0.588 -0.500 -0.416
H 1.488 3.714 0.599
H -2.123 0.347 -0.945
H -2.359 -2.803 0.010
H -3.041 -0.042 0.525
F 1.502 -1.520 -0.393
C -2.065 0.250 0.138
F 0.239 -0.336 -1.727
C -1.423 -2.427 -0.402
H -1.796 1.210 0.571
N 1.625 2.722 0.531
P -0.862 -1.034 0.650
H -0.690 -3.231 -0.366
C 1.277 0.731 0.070
N 0.718 1.938 -0.020
H 3.252 0.105 0.936
C 2.524 0.856 0.695
N 2.725 2.142 0.977
SMILES: CP(C)C(F)(F)c1cn[nH]n1

19
C5H8F2N3P
C 1.292 -1.789 1.359
F 1.833 0.646 -1.089
H -1.471 0.969 1.368
C 1.028 -1.146 0.179
C 0.868 0.286 -0.182
H 0.650 -2.093 -1.691
H -2.847 0.718 0.274
H 0.100 2.766 -1.720
N 1.023 -3.346 -0.126
H 1.484 -1.374 2.331
N 1.281 -3.131 1.131
N 0.861 -2.151 -0.709
C -0.665 2.472 -1.005
H -1.619 2.874 -1.344
H -0.428 2.883 -0.026
H -1.867 -0.659 0.772
P -0.792 0.647 -0.971
C -1.834 0.398 0.515
F 1.105 1.030 0.935
SMILES: CP(C)C(F)(F)c1cnn[nH]1

33
C12H15FNO3P
H 2.986 1.705 -2.142
H 1.550 -0.787 0.453
C -1.426 1.166 3.548
H -2.778 1.175 -2.101
C -0.684 0.199 1.026
C -0.116 1.298 3.101
F 0.737 -2.346 -0.526
H -0.693 -0.498 -2.259
H 3.777 -1.211 -0.666
O -1.202 2.135 -1.275
C -1.808 1.143 -1.589
H -3.389 0.458 3.047
C 0.939 -0.913 -0.437
H 1.457 1.855 -1.267
H -1.713 1.538 4.520
C -2.000 0.077 1.470
O -2.031 -2.477 -0.731
C 0.250 0.836 1.846
H 4.142 -1.071 -2.396
C 2.348 1.240 -1.391
H 3.189 -2.436 -1.813
H 1.257 1.002 1.490
H 2.895 1.195 -0.447
O -3.449 -1.109 -1.740
H -2.755 -0.402 0.863
C -2.364 0.564 2.721
C 3.388 -1.376 -1.672
C -1.244 -0.255 -1.340
P 1.854 -0.424 -1.982
N -0.291 -0.268 -0.258
H 0.622 1.789 3.720
H -1.091 -2.491 -0.490
C -2.357 -1.310 -1.283
SMILES: CP(C)[C@H](F)N(c1ccccc1)[C@H](C=O)C(=O)O